Computed reaction enthalpies from bond strengths (isolated molecules, 298.15 K, bond dissociation enthalpies in kJ/mol, ±2 kJ/mol)

CC(=O)OCC(=O)OCBr + chlorine (ClCl) → O=C(CCl)OCC(=O)OCBr + hydrogen chloride (Cl)
Broken: C-H in CC(=O)OCC(=O)OCBr 422, Cl-Cl in chlorine (ClCl) 242
Formed: C-Cl in O=C(CCl)OCC(=O)OCBr 318, H-Cl in hydrogen chloride (Cl) 431
ΔH = 664 - 749 = -85 kJ/mol

CC(=O)OCC(=O)OCC(=O)O + hydrogen peroxide (OO) → O=C(O)CO + CC(=O)OCC(=O)OO
Broken: C-O in CC(=O)OCC(=O)OCC(=O)O 355, O-O in hydrogen peroxide (OO) 210
Formed: C-O in O=C(O)CO 379, O-O in CC(=O)OCC(=O)OO 193
ΔH = 565 - 572 = -7 kJ/mol